Acidities, calculated (isolated molecules, 298.15 K, from a machine-learned potential, ±1.8 kJ/mol)

**NC(=O)NC1CC1**

ion formed	atom	deprotonation enthalpy (kJ/mol)
NC(=O)[N-]C1CC1	N	1507
[NH-]C(=O)NC1CC1	N	1518

**NC(=O)NC1CO1**

ion formed	atom	deprotonation enthalpy (kJ/mol)
NC(=O)[N-]C1CO1	N	1472
[NH-]C(=O)NC1CO1	N	1493

**NC(=O)NCC(=O)O**

ion formed	atom	deprotonation enthalpy (kJ/mol)
NC(=O)NCC(=O)[O-]	O	1385
NC(=O)[N-]CC(=O)O	N	1422
[NH-]C(=O)NCC(=O)O	N	1430
NC(=O)N[CH-]C(=O)O	C	1477